Computed positions (Å), relaxed molecules. Atoms in the order of the SMILES, hydrogens last

atom	x (Å)	y (Å)	z (Å)
C1	0.595	-0.816	1.439
C2	-0.535	-0.611	0.763
C3	-1.069	-1.520	-0.308
C4	-0.260	-2.781	-0.559
C5	-1.416	0.581	1.024
O6	-0.804	1.610	1.789
C7	0.129	2.384	1.183
C8	0.608	2.378	-0.065
O9	0.199	1.554	-1.080
C10	1.296	0.997	-1.785
H11	0.922	-0.112	2.190
H12	1.213	-1.683	1.257
H13	-2.099	-1.790	-0.051
H14	-1.142	-0.934	-1.229
H15	0.758	-2.540	-0.865
H16	-0.716	-3.374	-1.349
H17	-0.203	-3.398	0.337
H18	-2.280	0.273	1.613
H19	-1.775	0.985	0.077
H20	0.511	3.132	1.861
H21	1.367	3.109	-0.320
H22	0.886	0.446	-2.626
H23	1.958	1.785	-2.155
H24	1.861	0.322	-1.140

SMILES: C=C(CC)CO/C=C\OC

---

atom	x (Å)	y (Å)	z (Å)
C1	-3.039	2.609	-3.185
C2	-2.570	1.768	-2.459
C3	-2.033	0.723	-1.655
N4	-1.485	1.028	-0.538
O5	-1.070	-0.176	0.073
C6	-0.161	0.034	1.064
O7	0.278	1.096	1.395
C8	0.249	-1.292	1.633
S9	1.727	-1.946	0.773
C10	2.869	-0.645	1.239
O11	1.483	-1.809	-0.678
H12	-3.443	3.366	-3.809
H13	-2.088	-0.303	-2.000
H14	0.500	-1.183	2.686
H15	-0.520	-2.046	1.493
H16	2.497	0.317	0.896
H17	2.995	-0.649	2.321
H18	3.807	-0.895	0.751

SMILES: C#C/C=N/OC(=O)C[S@](C)=O